## Conformers of CC(C)(C)[C@@H]1CCCC[C@H]1c1ccccc1 (calculated, isolated molecules, atoms numbered as in the SMILES, hydrogens last, ±0.1 kcal/mol)

| conformer | shape | energy above the lowest (kcal/mol) |
| --- | --- | --- |
| 1 | C1-C2-C5-C6 -162°; C9-C10-C11-C12 -113°; C2 on C5 equatorial; C11 on C10 equatorial | 0.00 |
| 2 | C1-C2-C5-C6 53°; C9-C10-C11-C12 -93° | 4.02 |
| 3 | C1-C2-C5-C6 174°; C9-C10-C11-C12 72° | 4.55 |
| 4 | C1-C2-C5-C6 -156°; C9-C10-C11-C12 -168°; C2 on C5 axial; C11 on C10 axial | 4.63 |